Effects of one substituent, calculated (isolated molecules, 298.15 K, ±0.02 eV):

**Bond dissociation enthalpy**

substituent	molecule	product	bond dissociation enthalpy (eV)
ethyl	CCCN(C)C(=O)CBr	CCCN(C)[C]=O + [CH2]Br	3.597
methylthio	CSCN(C)C(=O)CBr	CSCN(C)[C]=O + [CH2]Br	3.607
vinyl	C=CCN(C)C(=O)CBr	C=CCN(C)[C]=O + [CH2]Br	3.624
chloro	CN(CCl)C(=O)CBr	CN([C]=O)CCl + [CH2]Br	3.645
carbamoyl	CN(CC(N)=O)C(=O)CBr	CN([C]=O)CC(N)=O + [CH2]Br	3.677

substituent	molecule	product	bond dissociation enthalpy (eV)
dimethylamino	CN(C)c1cccc(CO)c1	CN(C)c1[c]ccc(CO)c1 + [H]	4.829
cyclobutyl	OCc1cccc(C2CCC2)c1	OCc1cc[c]c(C2CCC2)c1 + [H]	4.869
H	OCc1ccccc1 (benzyl alcohol)	OCc1cc[c]cc1 + [H]	4.894
methoxy	COc1cccc(CO)c1	COc1[c]ccc(CO)c1 + [H]	4.905
cyano	N#Cc1cccc(CO)c1	N#Cc1[c]ccc(CO)c1 + [H]	4.978

**Proton affinity**

substituent	molecule	product	proton affinity (eV)
H	N#CC(N)CN	N#CC([NH3+])CN	9.117
silyl	N#CC(N)([SiH3])CN	N#CC([NH3+])([SiH3])CN	9.237
methyl	CC(N)(C#N)CN	CC([NH3+])(C#N)CN	9.253
phenoxy	N#CC(N)(CN)Oc1ccccc1	N#CC([NH3+])(CN)Oc1ccccc1	9.255
dimethylamino	CN(C)C(N)(C#N)CN	CN(C)C([NH3+])(C#N)CN	9.459